# Conformers (calculated, isolated molecules, atoms numbered as in the SMILES, hydrogens last, ±0.4 kJ/mol)

## CCO[C@@H]1[C@@H](C(F)(F)F)[C@H](S)CS[C@@]1(NN)OC

| conformer | shape | energy above the lowest (kJ/mol) |
| --- | --- | --- |
| 1 | C1-C2-O3-C4 -177°; C2-O3-C4-C5 -83°; C4-C5-C6-F7 -155°; C5-C10-S11-H27 139°; S13-C14-N15-N16 -46°; O3 on C4 axial; C6 on C5 axial; S11 on C10 axial; N15 on C14 equatorial; O17 on C14 axial; hydrogen bond N16-H···O3 2.17 Å | 0.00 |
| 2 | C1-C2-O3-C4 72°; C2-O3-C4-C5 -145°; C4-C5-C6-F7 173°; C5-C10-S11-H27 77°; S13-C14-N15-N16 69° | 0.19 |
| 3 | C1-C2-O3-C4 -178°; C2-O3-C4-C5 -82°; C4-C5-C6-F7 -40°; C5-C10-S11-H27 -172°; S13-C14-N15-N16 -172° | 0.54 |
| 4 | C1-C2-O3-C4 -178°; C2-O3-C4-C5 -90°; C4-C5-C6-F7 -154°; C5-C10-S11-H27 61°; S13-C14-N15-N16 -178°; hydrogen bond N16-H···O17 2.24 Å | 1.28 |
| 5 | C1-C2-O3-C4 -77°; C2-O3-C4-C5 -81°; C4-C5-C6-F7 -149°; C5-C10-S11-H27 -63°; S13-C14-N15-N16 -176° | 4.57 |

## CCO[C@@H]1[C@@H](C(F)(F)F)[C@H](S)CS[C@]1(NN)OC

| conformer | shape | energy above the lowest (kJ/mol) |
| --- | --- | --- |
| 1 | C1-C2-O3-C4 179°; C2-O3-C4-C5 -122°; C4-C5-C6-F7 -69°; C5-C10-S11-H27 75°; S13-C14-N15-N16 -163°; hydrogen bond N16-H···O17 2.26 Å | 0.00 |
| 2 | C1-C2-O3-C4 180°; C2-O3-C4-C5 -122°; C4-C5-C6-F7 52°; C5-C10-S11-H27 -141°; S13-C14-N15-N16 -164°; O3 on C4 equatorial; C6 on C5 equatorial; S11 on C10 equatorial; N15 on C14 equatorial; O17 on C14 axial; hydrogen bond N16-H···O17 2.27 Å | 0.55 |
| 3 | C1-C2-O3-C4 -179°; C2-O3-C4-C5 -118°; C4-C5-C6-F7 53°; C5-C10-S11-H27 74°; S13-C14-N15-N16 -43°; O3 on C4 equatorial; C6 on C5 equatorial; S11 on C10 equatorial; N15 on C14 equatorial; O17 on C14 axial | 7.31 |
| 4 | C1-C2-O3-C4 168°; C2-O3-C4-C5 -141°; C4-C5-C6-F7 -92°; C5-C10-S11-H27 -100°; S13-C14-N15-N16 -60°; O3 on C4 equatorial; C6 on C5 equatorial; S11 on C10 equatorial; N15 on C14 equatorial; O17 on C14 axial | 8.14 |
| 5 | C1-C2-O3-C4 175°; C2-O3-C4-C5 -130°; C4-C5-C6-F7 -177°; C5-C10-S11-H27 -63°; S13-C14-N15-N16 -52° | 12.69 |

## CCO[C@@H]1[C@H](C(F)(F)F)[C@@H]1S(N)(=O)=O

| conformer | shape | energy above the lowest (kJ/mol) |
| --- | --- | --- |
| 1 | C1-C2-O3-C4 179°; C2-O3-C4-C5 -90°; C4-C5-C6-F7 -159°; C5-C10-S11-N12 -65°; C10-S11-N12-H23 70° | 0.00 |
| 2 | C1-C2-O3-C4 -171°; C2-O3-C4-C5 159°; C4-C5-C6-F7 72°; C5-C10-S11-N12 51°; C10-S11-N12-H23 -105° | 3.33 |
| 3 | C1-C2-O3-C4 -178°; C2-O3-C4-C5 166°; C4-C5-C6-F7 -166°; C5-C10-S11-N12 -65°; C10-S11-N12-H23 -70° | 6.38 |
| 4 | C1-C2-O3-C4 81°; C2-O3-C4-C5 158°; C4-C5-C6-F7 -171°; C5-C10-S11-N12 51°; C10-S11-N12-H23 127° | 10.02 |

## CCO[C@@H]1[C@H](C(F)(F)F)[C@H]1S(N)(=O)=O

| conformer | shape | energy above the lowest (kJ/mol) |
| --- | --- | --- |
| 1 | C1-C2-O3-C4 -179°; C2-O3-C4-C5 154°; C4-C5-C6-F7 -166°; C5-C10-S11-N12 -84°; C10-S11-N12-H23 109° | 0.00 |
| 2 | C1-C2-O3-C4 178°; C2-O3-C4-C5 -91°; C4-C5-C6-F7 -42°; C5-C10-S11-N12 153°; C10-S11-N12-H23 121° | 2.51 |
| 3 | C1-C2-O3-C4 -179°; C2-O3-C4-C5 153°; C4-C5-C6-F7 -48°; C5-C10-S11-N12 153°; C10-S11-N12-H23 -111° | 3.07 |
| 4 | C1-C2-O3-C4 68°; C2-O3-C4-C5 146°; C4-C5-C6-F7 -167°; C5-C10-S11-N12 -86°; C10-S11-N12-H23 109° | 3.29 |
| 5 | C1-C2-O3-C4 180°; C2-O3-C4-C5 -90°; C4-C5-C6-F7 81°; C5-C10-S11-N12 -81°; C10-S11-N12-H23 -72° | 3.36 |

## CCO[C@@H]1[C@@H](C(N)=O)[C@H](CC)CC[C@@]1(OC)SCSC

| conformer | shape | energy above the lowest (kJ/mol) |
| --- | --- | --- |
| 1 | C1-C2-O3-C4 179°; C2-O3-C4-C5 -119°; C4-C5-C6-N7 -116°; C5-C6-N7-H28 16°; C5-C9-C10-C11 174°; O3 on C4 equatorial; C6 on C5 equatorial; C10 on C9 equatorial; O15 on C14 axial; S17 on C14 equatorial | 0.00 |
| 2 | C1-C2-O3-C4 88°; C2-O3-C4-C5 -134°; C4-C5-C6-N7 -109°; C5-C6-N7-H28 19°; C5-C9-C10-C11 175°; O3 on C4 equatorial; C6 on C5 equatorial; C10 on C9 equatorial; O15 on C14 axial; S17 on C14 equatorial | 2.18 |
| 3 | C1-C2-O3-C4 -179°; C2-O3-C4-C5 -126°; C4-C5-C6-N7 58°; C5-C6-N7-H28 169°; C5-C9-C10-C11 -57°; O3 on C4 equatorial; C6 on C5 equatorial; C10 on C9 equatorial; O15 on C14 axial; S17 on C14 equatorial | 7.56 |
| 4 | C1-C2-O3-C4 -177°; C2-O3-C4-C5 -125°; C4-C5-C6-N7 62°; C5-C6-N7-H28 17°; C5-C9-C10-C11 176°; O3 on C4 equatorial; C6 on C5 equatorial; C10 on C9 equatorial; O15 on C14 axial; S17 on C14 equatorial | 11.61 |
| 5 | C1-C2-O3-C4 -74°; C2-O3-C4-C5 -95°; C4-C5-C6-N7 72°; C5-C6-N7-H28 17°; C5-C9-C10-C11 173°; O3 on C4 equatorial; C6 on C5 equatorial; C10 on C9 equatorial; O15 on C14 axial; S17 on C14 equatorial | 18.75 |

## CCO[C@@H]1[C@@H](C(N)=O)[C@H](CC)CC[C@]1(OC)SCSC

| conformer | shape | energy above the lowest (kJ/mol) |
| --- | --- | --- |
| 1 | C1-C2-O3-C4 179°; C2-O3-C4-C5 -84°; C4-C5-C6-N7 -14°; C5-C6-N7-H28 38°; C5-C9-C10-C11 58°; O3 on C4 axial; C6 on C5 axial; C10 on C9 axial; O15 on C14 axial; S17 on C14 equatorial; hydrogen bond N7-H···O15 2.10 Å | 0.00 |
| 2 | C1-C2-O3-C4 162°; C2-O3-C4-C5 -155°; C4-C5-C6-N7 -112°; C5-C6-N7-H28 169°; C5-C9-C10-C11 -60°; O3 on C4 equatorial; C6 on C5 equatorial; C10 on C9 equatorial; O15 on C14 equatorial; S17 on C14 axial | 0.77 |
| 3 | C1-C2-O3-C4 58°; C2-O3-C4-C5 -161°; C4-C5-C6-N7 54°; C5-C6-N7-H28 -25°; C5-C9-C10-C11 -58°; O3 on C4 equatorial; C6 on C5 equatorial; C10 on C9 equatorial; O15 on C14 equatorial; S17 on C14 axial | 5.38 |
| 4 | C1-C2-O3-C4 178°; C2-O3-C4-C5 -82°; C4-C5-C6-N7 59°; C5-C6-N7-H28 -8°; C5-C9-C10-C11 -60°; hydrogen bond N7-H···O15 2.01 Å | 12.73 |
| 5 | C1-C2-O3-C4 177°; C2-O3-C4-C5 -88°; C4-C5-C6-N7 -62°; C5-C6-N7-H28 -169°; C5-C9-C10-C11 58°; O3 on C4 axial; C6 on C5 axial; C10 on C9 axial; O15 on C14 axial; S17 on C14 equatorial | 17.78 |